**Electron affinities of radicals (computed, isolated molecules, 298.15 K, machine-learned potential, ±0.5 kcal/mol)**

radical	anion	electron affinity (kcal/mol)
Cc1ccc([NH])cc1	Cc1ccc([NH-])cc1	34.6
[CH2]C(=O)N1C=CC=CC1	[CH2-]C(=O)N1C=CC=CC1	47.4
[CH2]C(=O)OCOOC	[CH2-]C(=O)OCOOC	48.6
CN(C[NH])C(=O)CC=O	CN(C[NH-])C(=O)CC=O	41.4
CN(CN)C(=O)[CH]C=O	CN(CN)C(=O)[CH-]C=O	61.7
[S]C1CCCCC1	[S-]C1CCCCC1	48.0